Bonds broken and formed (computed, gas phase, 298.15 K, bond dissociation enthalpies in kJ/mol, machine-learned potential, ±2 kJ/mol)

C=COCOC(C)=O + Cl → CC(=O)OCl + C=COC: ΔH 196.7 kJ/mol
  broken: O-C in C=COCOC(C)=O 374.3, Cl-H in Cl 431.1
  formed: O-Cl in CC(=O)OCl 196.7, C-H in C=COC 412.0